## Calculated enthalpies of isomers (isolated molecules, 298.15 K)

### C14H27NOS (±1.1 kJ/mol)

| isomer | ΔH relative to the lowest isomer listed (kJ/mol) |
| --- | --- |
| CC(C)[C@@H]1[C@@H](S)NCC[C@H]1O[C@H]1CC[C@@H](C)C1 | 0 |
| CC(C)[C@@H]1[C@@H](O[C@H]2CC[C@@H](C)C2)CCN[C@@H]1S | 8 |
| CC(C)[C@@H]1[C@H](S)NCC[C@@H]1O[C@@H]1CC[C@H](C)C1 | 11 |
| CC(C)[C@@H]1[C@H](S)NCC[C@@H]1O[C@@H]1CC[C@@H](C)C1 | 18 |

### C13H10F2N4O (±4 kJ/mol)

| isomer | ΔH relative to the lowest isomer listed (kJ/mol) |
| --- | --- |
| O[C@@H](c1ccccn1)C(F)(F)c1cncc2nc[nH]c12 | 0 |
| FC(F)c1nccc2c(COc3nnc[nH]3)cccc12 | 103 |

### C7H14ClN (±1.7 kJ/mol)

| isomer | ΔH relative to the lowest isomer listed (kJ/mol) |
| --- | --- |
| NC[C@@H]1CCC[C@H](Cl)C1 | 0 |
| C[C@@H]1CCCC[C@@H](Cl)N1 | 14 |
| CN(C)[C@@H]1CCC[C@H]1Cl | 69 |
| C=C(C)CC[C@@H](Cl)CN | 70 |
| CC(C)(C)C/C=N/CCl | 70 |
| C=C(C)[C@@H](Cl)CCCN | 78 |
| N[C@@H](Cl)CCC1CCC1 | 85 |
| C=CCCC[C@@H](Cl)CN | 87 |
| C=CC[C@@H](CN)CCCl | 95 |
| NCCC[C@@H](Cl)C1CC1 | 111 |
| CC(C)[C@@H]1CCN(Cl)C1 | 132 |
| C=C[C@@H](Cl)CCN(C)C | 133 |

### C9H19N (±0.8 kJ/mol)

| isomer | ΔH relative to the lowest isomer listed (kJ/mol) |
| --- | --- |
| CN(C)[C@H]1CC[C@H](C)CC1 | 0 |
| CN(C)[C@H]1CC[C@@H](C)CC1 | 20 |

### C12H12ClF2N5 (±1.3 kJ/mol)

| isomer | ΔH relative to the lowest isomer listed (kJ/mol) |
| --- | --- |
| CC(C)(C)/C=C(\c1nnnc2c(Cl)cnnc12)C(F)F | 0 |
| CC(C)(C)/C=C(/c1nnnc2c(Cl)cnnc12)C(F)F | 6 |

### C10H13ClO3 (±3 kJ/mol)

| isomer | ΔH relative to the lowest isomer listed (kJ/mol) |
| --- | --- |
| OCCOCOCc1ccc(Cl)cc1 | 0 |
| COc1ccc(COCOCCl)cc1 | 28 |

### C6H10OS (±0.8 kJ/mol)

| isomer | ΔH relative to the lowest isomer listed (kJ/mol) |
| --- | --- |
| CS[C@@H]1O[C@H]1C1CC1 | 0 |
| CS[C@@H]1O[C@@H]1C1CC1 | 4 |

### C13H24N6O3S (±1.4 kJ/mol)

| isomer | ΔH relative to the lowest isomer listed (kJ/mol) |
| --- | --- |
| CN[C@@H]1C[C@H](N(C)c2cncnn2)C[C@H](OCCS(C)(=O)=O)N1 | 0 |
| CN[C@@H]1C[C@H](N(C)c2cncnn2)C[C@@H](OCCS(C)(=O)=O)N1 | 2 |
| CN[C@@H]1C[C@@H](N(C)c2cncnn2)C[C@@H](OCCS(C)(=O)=O)N1 | 14 |
| CN[C@@H]1C[C@@H](N(C)c2cncnn2)C[C@H](OCCS(C)(=O)=O)N1 | 18 |